## Computed enthalpies of isomers (isolated molecules, 298.15 K, from a machine-learned potential, ±0.01 eV)

### C7H10O2

isomer: ΔH relative to the lowest isomer listed (eV)
- C#CC/C(O)=C\CCO: 0.158
- C#CC/C(O)=C/CCO: 0.000

### C12H14O3

- C=C(O)CO/C=C/c1ccc(OC)cc1: 0.022
- C=C(O)CO/C=C\c1ccc(OC)cc1: 0.000